Enthalpies of isomers of C10H8F2N2O2 (calculated, isolated molecules, 298.15 K, ±0.7 kcal/mol)

isomer,ΔH relative to the lowest isomer listed (kcal/mol)
O=[N+]([O-])c1ccc(/N=C/C=C/C(F)F)cc1,19.0
O=[N+]([O-])c1ccc(/C=C/C=N/C(F)F)cc1,12.5
N#C[C@@H](Cc1ccc([N+](=O)[O-])cc1)C(F)F,0.9
N#C[C@@H](CC(F)F)c1ccc([N+](=O)[O-])cc1,0.0